## Computed proton affinities of Oc1cccc(C=CCc2ccccc2)c1 (isolated molecules, 298.15 K, machine-learned potential, ±0.6 kcal/mol)

ion formed	atom	proton affinity (kcal/mol)
[OH2+]c1cccc(C=CCc2ccccc2)c1	O	188.9